Conformers, computed (isolated molecules, atoms numbered as in the SMILES, hydrogens last, from a machine-learned potential, ±0.4 kJ/mol)

**CCCC(=S)OCc1ccc(C(F)(F)F)cc1**

conformer: shape | ΔE (kJ/mol)
- 1: C1-C2-C3-C4 58°; C2-C3-C4-S5 -115°; C3-C4-O6-C7 -172°; C4-O6-C7-C8 83°; O6-C7-C8-C9 61° | 0.0
- 2: C1-C2-C3-C4 -179°; C2-C3-C4-S5 -94°; C3-C4-O6-C7 -172°; C4-O6-C7-C8 81°; O6-C7-C8-C9 54° | 0.9
- 3: C1-C2-C3-C4 -60°; C2-C3-C4-S5 -75°; C3-C4-O6-C7 -176°; C4-O6-C7-C8 177°; O6-C7-C8-C9 -82° | 2.0
- 4: C1-C2-C3-C4 60°; C2-C3-C4-S5 73°; C3-C4-O6-C7 177°; C4-O6-C7-C8 -177°; O6-C7-C8-C9 -84° | 2.1
- 5: C1-C2-C3-C4 61°; C2-C3-C4-S5 -115°; C3-C4-O6-C7 -178°; C4-O6-C7-C8 179°; O6-C7-C8-C9 -54° | 2.2

**Cc1cccc(S(C)(=O)=O)c1/N=C\c1cncnn1**

- 1: C5-C6-S7-C8 118°; C6-C11-N12-C13 -106°; N12-C13-C14-C15 32° | 0.0
- 2: C5-C6-S7-C8 -113°; C6-C11-N12-C13 86°; N12-C13-C14-C15 -137° | 3.6

**COCC(=O)C(=O)[S@](C)=O**

- 1: C1-O2-C3-C4 -154°; O2-C3-C4-O5 -164°; C3-C4-C6-O7 -124°; C4-C6-S8-C9 115° | 0.0
- 2: C1-O2-C3-C4 156°; O2-C3-C4-O5 162°; C3-C4-C6-O7 116°; C4-C6-S8-C9 129° | 1.9
- 3: C1-O2-C3-C4 82°; O2-C3-C4-O5 -162°; C3-C4-C6-O7 -112°; C4-C6-S8-C9 114° | 4.6
- 4: C1-O2-C3-C4 84°; O2-C3-C4-O5 -140°; C3-C4-C6-O7 68°; C4-C6-S8-C9 132° | 5.6

**CN(c1cncnc1N(N)[C@H](N)F)C1CNCNC1**

- 1: C1-N2-C3-C4 -104°; N7-C8-N9-N10 -139°; C8-N9-N10-H25 -36°; C8-N9-C11-N12 -78°; N9-C11-N12-H28 81°; N2 on C14 equatorial | 0.0
- 2: C1-N2-C3-C4 -100°; N7-C8-N9-N10 1°; C8-N9-N10-H25 -35°; C8-N9-C11-N12 -171°; N9-C11-N12-H28 -176° | 2.0
- 3: C1-N2-C3-C4 -15°; N7-C8-N9-N10 -4°; C8-N9-N10-H25 -106°; C8-N9-C11-N12 -93°; N9-C11-N12-H28 -38°; hydrogen bond N10-H···N7 2.04 Å | 10.3
- 4: C1-N2-C3-C4 -40°; N7-C8-N9-N10 -2°; C8-N9-N10-H25 -98°; C8-N9-C11-N12 -94°; N9-C11-N12-H28 -178°; hydrogen bond N10-H···N7 2.07 Å | 19.5
- 5: C1-N2-C3-C4 -53°; N7-C8-N9-N10 -11°; C8-N9-N10-H25 123°; C8-N9-C11-N12 -118°; N9-C11-N12-H28 -161°; N2 on C14 equatorial; hydrogen bond N10-H···N7 2.03 Å | 25.2

**C=Cc1ccc(S(C)(=O)=O)nc1**

- 1: C1-C2-C3-C4 -1°; C5-C6-S7-C8 -135° | 0.0
- 2: C1-C2-C3-C4 -166°; C5-C6-S7-C8 -136° | 1.2
- 3: C1-C2-C3-C4 3°; C5-C6-S7-C8 4° | 24.3

**O[C@H]([C@H]1CNC[C@@H]2NCCC[C@H]12)[C@@H]1CCCCc2[nH]ncc21**

- 1: H23-O1-C2-C3 -176°; O1-C2-C3-C4 51°; O1-C2-C13-C14 78° | 0.0
- 2: H23-O1-C2-C3 -45°; O1-C2-C3-C4 159°; O1-C2-C13-C14 -46°; C2 on C3 axial; N8 on C7 equatorial; C11 on C12 axial; C6 on C7 axial; C3 on C12 equatorial | 2.0
- 3: H23-O1-C2-C3 -57°; O1-C2-C3-C4 -63°; O1-C2-C13-C14 -51° | 5.0
- 4: H23-O1-C2-C3 69°; O1-C2-C3-C4 33°; O1-C2-C13-C14 -50° | 7.2